# Conformers (calculated, isolated molecules, atoms numbered as in the SMILES, hydrogens last, machine-learned potential, ±0.4 kJ/mol)

## C[C@H](CO)c1ccc(C(F)(F)F)cc1

| conformer | shape | ΔE (kJ/mol) |
| --- | --- | --- |
| 1 | C1-C2-C3-O4 176°; C2-C3-O4-H21 61°; C1-C2-C5-C6 -125°; C7-C8-C9-F10 151° | 0.00 |
| 2 | C1-C2-C3-O4 -63°; C2-C3-O4-H21 -65°; C1-C2-C5-C6 31°; C7-C8-C9-F10 121° | 1.44 |
| 3 | C1-C2-C3-O4 61°; C2-C3-O4-H21 180°; C1-C2-C5-C6 57°; C7-C8-C9-F10 -30° | 3.74 |
| 4 | C1-C2-C3-O4 171°; C2-C3-O4-H21 172°; C1-C2-C5-C6 45°; C7-C8-C9-F10 -33° | 5.35 |

## C[C@H](CO)c1ccc([N+](=O)[O-])cc1

| conformer | shape | ΔE (kJ/mol) |
| --- | --- | --- |
| 1 | C1-C2-C3-O4 175°; C2-C3-O4-H20 63°; C1-C2-C5-C6 -124°; C7-C8-N9-O10 0° | 0.00 |
| 2 | C1-C2-C3-O4 -63°; C2-C3-O4-H20 -67°; C1-C2-C5-C6 30°; C7-C8-N9-O10 179° | 1.29 |
| 3 | C1-C2-C3-O4 61°; C2-C3-O4-H20 180°; C1-C2-C5-C6 -122°; C7-C8-N9-O10 1° | 2.94 |
| 4 | C1-C2-C3-O4 -58°; C2-C3-O4-H20 -176°; C1-C2-C5-C6 56°; C7-C8-N9-O10 2° | 3.55 |
| 5 | C1-C2-C3-O4 172°; C2-C3-O4-H20 174°; C1-C2-C5-C6 48°; C7-C8-N9-O10 0° | 3.64 |

## C[C@H](CO)c1ccco1

| conformer | shape | ΔE (kJ/mol) |
| --- | --- | --- |
| 1 | C1-C2-C3-O4 175°; C2-C3-O4-H16 54°; C1-C2-C5-C6 -134° | 0.00 |
| 2 | C1-C2-C3-O4 168°; C2-C3-O4-H16 52°; C1-C2-C5-C6 4° | 0.77 |
| 3 | C1-C2-C3-O4 62°; C2-C3-O4-H16 -177°; C1-C2-C5-C6 -120° | 5.79 |
| 4 | C1-C2-C3-O4 60°; C2-C3-O4-H16 69°; C1-C2-C5-C6 -120° | 6.67 |
| 5 | C1-C2-C3-O4 174°; C2-C3-O4-H16 174°; C1-C2-C5-C6 -121° | 7.87 |

## C[C@H](F)CO

| conformer | shape | ΔE (kJ/mol) |
| --- | --- | --- |
| 1 | C1-C2-C4-O5 -180°; C2-C4-O5-H12 -56° | 0.00 |
| 2 | C1-C2-C4-O5 57°; C2-C4-O5-H12 61° | 1.51 |
| 3 | C1-C2-C4-O5 -65°; C2-C4-O5-H12 -178° | 7.95 |
| 4 | C1-C2-C4-O5 -65°; C2-C4-O5-H12 -76° | 8.77 |
| 5 | C1-C2-C4-O5 -170°; C2-C4-O5-H12 -168° | 10.58 |

## C[C@H](S)CO

| conformer | shape | ΔE (kJ/mol) |
| --- | --- | --- |
| 1 | C1-C2-S3-H10 -57°; C1-C2-C4-O5 -177°; C2-C4-O5-H13 -53° | 0.00 |
| 2 | C1-C2-S3-H10 173°; C1-C2-C4-O5 60°; C2-C4-O5-H13 54° | 2.90 |
| 3 | C1-C2-S3-H10 158°; C1-C2-C4-O5 178°; C2-C4-O5-H13 -67° | 3.51 |
| 4 | C1-C2-S3-H10 91°; C1-C2-C4-O5 -172°; C2-C4-O5-H13 -52° | 6.13 |
| 5 | C1-C2-S3-H10 -173°; C1-C2-C4-O5 -176°; C2-C4-O5-H13 -174° | 6.58 |

## CC[C@H](CO)[C@H]1CO1

| conformer | shape | ΔE (kJ/mol) |
| --- | --- | --- |
| 1 | C1-C2-C3-C4 -178°; C2-C3-C4-O5 169°; C3-C4-O5-H17 62°; C2-C3-C6-C7 76°; hydrogen bond O5-H···O8 2.02 Å | 0.00 |
| 2 | C1-C2-C3-C4 -70°; C2-C3-C4-O5 170°; C3-C4-O5-H17 57°; C2-C3-C6-C7 83°; hydrogen bond O5-H···O8 2.00 Å | 0.19 |
| 3 | C1-C2-C3-C4 59°; C2-C3-C4-O5 164°; C3-C4-O5-H17 56°; C2-C3-C6-C7 91°; hydrogen bond O5-H···O8 2.03 Å | 2.43 |
| 4 | C1-C2-C3-C4 -61°; C2-C3-C4-O5 -58°; C3-C4-O5-H17 -178°; C2-C3-C6-C7 -144° | 6.08 |
| 5 | C1-C2-C3-C4 -176°; C2-C3-C4-O5 173°; C3-C4-O5-H17 65°; C2-C3-C6-C7 -151° | 6.12 |